## Effects of one substituent, computed (isolated molecules, 298.15 K, ±0.5 kcal/mol)

### Bond dissociation enthalpy

substituent,molecule,product,bond dissociation enthalpy (kcal/mol)
dimethylamino,CN(C)c1ccc(N)cc1,CN(C)c1c[c]c(N)cc1 + [H],112.7
isopropyl,CC(C)c1ccc(N)cc1,CC(C)c1c[c]c(N)cc1 + [H],112.9
benzyl,Nc1ccc(Cc2ccccc2)cc1,Nc1[c]cc(Cc2ccccc2)cc1 + [H],112.9
methoxy,COc1ccc(N)cc1,COc1c[c]c(N)cc1 + [H],113.0
ethyl,CCc1ccc(N)cc1,CCc1c[c]c(N)cc1 + [H],113.0
methylthio,CSc1ccc(N)cc1,CSc1c[c]c(N)cc1 + [H],113.1
fluoromethyl,Nc1ccc(CF)cc1,Nc1[c]cc(CF)cc1 + [H],113.4
chloromethyl,Nc1ccc(CCl)cc1,Nc1[c]cc(CCl)cc1 + [H],113.4
acetoxy,CC(=O)Oc1ccc(N)cc1,CC(=O)Oc1c[c]c(N)cc1 + [H],113.5
phosphono,Nc1ccc(P(=O)(O)O)cc1,Nc1[c]cc(P(=O)(O)O)cc1 + [H],113.5
methylsulfonyl,CS(=O)(=O)c1ccc(N)cc1,CS(=O)(=O)c1c[c]c(N)cc1 + [H],113.7
peroxycarboxy,Nc1ccc(C(=O)OO)cc1,Nc1[c]cc(C(=O)OO)cc1 + [H],113.8

### Deprotonation enthalpy

substituent,molecule,product,deprotonation enthalpy (kcal/mol)
nitro,O=[N+]([O-])CN=C=S,O=[N+]([O-])[CH-]N=C=S,333.0
formyl,O=CCN=C=S,O=C[CH-]N=C=S,336.3
acetyl,CC(=O)CN=C=S,CC(=O)[CH-]N=C=S,340.0
carboxy,O=C(O)CN=C=S,O=C(O)[CH-]N=C=S,340.9
cyano,N#CCN=C=S,N#C[CH-]N=C=S,341.2
methylsulfonyl,CS(=O)(=O)CN=C=S,CS(=O)(=O)[CH-]N=C=S,342.5
methoxycarbonyl,COC(=O)CN=C=S,COC(=O)[CH-]N=C=S,343.8
carbamoyl,NC(=O)CN=C=S,NC(=O)[CH-]N=C=S,346.3
methylsulfinyl,CS(=O)CN=C=S,CS(=O)[CH-]N=C=S,348.5

### Proton affinity

substituent,molecule,product,proton affinity (kcal/mol)
trifluoromethyl,FC(F)(F)c1ccncn1,FC(F)(F)c1ccnc[nH+]1,201.9
methylsulfonyl,CS(=O)(=O)c1ccncn1,CS(=O)(=O)c1ccnc[nH+]1,205.7
hydroxy,Oc1ccncn1,Oc1ccnc[nH+]1,208.6
carbamoyl,NC(=O)c1ccncn1,NC(=O)c1ccnc[nH+]1,210.4
acetyl,CC(=O)c1ccncn1,CC(=O)c1ccnc[nH+]1,212.6
ethynyl,C#Cc1ccncn1,C#Cc1ccnc[nH+]1,213.4
methoxycarbonyl,COC(=O)c1ccncn1,COC(=O)c1ccnc[nH+]1,215.9
ethyl,CCc1ccncn1,CCc1ccnc[nH+]1,217.8
hydroxymethyl,OCc1ccncn1,OCc1ccnc[nH+]1,218.4
cyclopropyl,c1cc(C2CC2)ncn1,c1cc(C2CC2)[nH+]cn1,218.6
aminomethyl,NCc1ccncn1,NCc1ccnc[nH+]1,224.7
dimethylamino,CN(C)c1ccncn1,CN(C)c1ccnc[nH+]1,224.8